## Computed tautomers (gas phase, 298.15 K, machine-learned potential, ±1.9 kJ/mol)

| tautomer A | tautomer B | ΔH (A to B) (kJ/mol) | ΔG (A to B) (kJ/mol) | B at equilibrium (%) |
| --- | --- | --- | --- | --- |
| C=C(O)NC1CCN(O)C1 | CC(=O)NC1CCN(O)C1 | -108.3 | -111.4 | >99 |
| CC(O)=NC1CCN(O)C1 | CC(=O)NC1CCN(O)C1 | -50.5 | -56.4 | >99 |